Calculated conformers (isolated molecules, atoms numbered as in the SMILES, hydrogens last, ±0.004 eV)

**CC(C)[C@@H]1CCC[C@@H](Cl)O1**

conformer: shape | energy above the lowest (eV)
- 1: C1-C2-C4-C5 -172°; C2 on C4 equatorial; Cl9 on C8 axial | 0.000
- 2: C1-C2-C4-C5 -178° | 0.142

**CC(C)[C@@H]1CCC[C@H](Cl)O1**

- 1: C1-C2-C4-C5 179°; C2 on C4 equatorial; Cl9 on C8 equatorial | 0.000
- 2: C1-C2-C4-C5 64°; C2 on C4 equatorial; Cl9 on C8 equatorial | 0.009
- 3: C1-C2-C4-C5 -62°; C2 on C4 axial; Cl9 on C8 axial | 0.039
- 4: C1-C2-C4-C5 -177° | 0.104
- 5: C1-C2-C4-C5 -56° | 0.201

**CC(C)[C@@H]1CCC[C@H](F)O1**

- 1: C1-C2-C4-C5 179°; C2 on C4 equatorial; F9 on C8 equatorial | 0.000
- 2: C1-C2-C4-C5 60° | 0.081
- 3: C1-C2-C4-C5 59° | 0.250

**CC(C)[C@@H]1CCC[C@H](N(C)C)O1**

- 1: C1-C2-C4-C5 -58°; C7-C8-N9-C10 171°; C2 on C4 equatorial; N9 on C8 equatorial | 0.000
- 2: C1-C2-C4-C5 64°; C7-C8-N9-C10 -65°; C2 on C4 equatorial; N9 on C8 equatorial | 0.009
- 3: C1-C2-C4-C5 180°; C7-C8-N9-C10 56°; C2 on C4 equatorial; N9 on C8 equatorial | 0.100
- 4: C1-C2-C4-C5 63°; C7-C8-N9-C10 179°; C2 on C4 equatorial; N9 on C8 equatorial | 0.109
- 5: C1-C2-C4-C5 179°; C7-C8-N9-C10 70°; C2 on C4 equatorial; N9 on C8 equatorial | 0.138

**CC(C)[C@@H]1CCC[C@H](N)O1**

- 1: C1-C2-C4-C5 -57°; C7-C8-N9-H26 -61°; C2 on C4 equatorial; N9 on C8 equatorial | 0.000
- 2: C1-C2-C4-C5 -172°; C7-C8-N9-H26 -179°; C2 on C4 equatorial; N9 on C8 equatorial | 0.009
- 3: C1-C2-C4-C5 179°; C7-C8-N9-H26 57°; C2 on C4 equatorial; N9 on C8 equatorial | 0.154
- 4: C1-C2-C4-C5 -173°; C7-C8-N9-H26 57°; C2 on C4 equatorial; N9 on C8 equatorial | 0.162
- 5: C1-C2-C4-C5 -179°; C7-C8-N9-H26 -51°; C2 on C4 equatorial; N9 on C8 equatorial | 0.180

**CC(C)[C@@H]1CCC[C@H](S)O1**

- 1: C1-C2-C4-C5 179°; C7-C8-S9-H26 -54°; C2 on C4 equatorial; S9 on C8 equatorial | 0.000
- 2: C1-C2-C4-C5 -173°; C7-C8-S9-H26 -53°; C2 on C4 equatorial; S9 on C8 equatorial | 0.010
- 3: C1-C2-C4-C5 179°; C7-C8-S9-H26 63°; C2 on C4 equatorial; S9 on C8 equatorial | 0.076
- 4: C1-C2-C4-C5 63°; C7-C8-S9-H26 62°; C2 on C4 equatorial; S9 on C8 equatorial | 0.085
- 5: C1-C2-C4-C5 -180°; C7-C8-S9-H26 -175° | 0.215